Calculated conformers (gas phase, atoms numbered as in the SMILES, hydrogens last, ±0.1 kcal/mol):

**N#Cc1ccc([C@H]2CC[C@H](Br)C2)cc1**

| conformer | shape | energy above the lowest (kcal/mol) |
| --- | --- | --- |
| 1 | C5-C6-C7-C8 -55° | 0.00 |
| 2 | C5-C6-C7-C8 -68° | 1.17 |

**N#Cc1ccc([C@H]2CC[C@H](C(=O)O)C2)cc1**

| conformer | shape | energy above the lowest (kcal/mol) |
| --- | --- | --- |
| 1 | C5-C6-C7-C8 -56°; C9-C10-C11-O12 -99°; C10-C11-O13-H25 -177° | 0.00 |
| 2 | C5-C6-C7-C8 -59°; C9-C10-C11-O12 -101°; C10-C11-O13-H25 -177° | 0.02 |
| 3 | C5-C6-C7-C8 -60°; C9-C10-C11-O12 -29°; C10-C11-O13-H25 177° | 0.09 |
| 4 | C5-C6-C7-C8 -59°; C9-C10-C11-O12 -14°; C10-C11-O13-H25 178° | 0.38 |
| 5 | C5-C6-C7-C8 -52°; C9-C10-C11-O12 -104°; C10-C11-O13-H25 -179° | 0.39 |

**N#Cc1ccc([C@H]2CC[C@@H](C(=O)O)C2)cc1**

| conformer | shape | energy above the lowest (kcal/mol) |
| --- | --- | --- |
| 1 | C5-C6-C7-C8 -64°; C9-C10-C11-O12 93°; C10-C11-O13-H25 177° | 0.00 |
| 2 | C5-C6-C7-C8 -56°; C9-C10-C11-O12 18°; C10-C11-O13-H25 -177° | 1.13 |
| 3 | C5-C6-C7-C8 -56°; C9-C10-C11-O12 21°; C10-C11-O13-H25 -177° | 1.17 |
| 4 | C5-C6-C7-C8 -58°; C9-C10-C11-O12 24°; C10-C11-O13-H25 -177° | 1.24 |

**N#Cc1ccc([C@H]2CC[C@@H](C(F)(F)F)C2)cc1**

| conformer | shape | energy above the lowest (kcal/mol) |
| --- | --- | --- |
| 1 | C5-C6-C7-C8 -60°; C9-C10-C11-F12 56° | 0.00 |
| 2 | C5-C6-C7-C8 -53°; C9-C10-C11-F12 -61° | 1.20 |

**N#Cc1ccc([C@H]2CC[C@H](C(F)F)C2)cc1**

| conformer | shape | energy above the lowest (kcal/mol) |
| --- | --- | --- |
| 1 | C5-C6-C7-C8 -61°; C9-C10-C11-F12 59° | 0.00 |
| 2 | C5-C6-C7-C8 30°; C9-C10-C11-F12 -65° | 0.40 |
| 3 | C5-C6-C7-C8 -102°; C9-C10-C11-F12 65° | 0.47 |
| 4 | C5-C6-C7-C8 161°; C9-C10-C11-F12 62° | 0.73 |
| 5 | C5-C6-C7-C8 129°; C9-C10-C11-F12 -61° | 0.92 |

**N#Cc1ccc([C@H]2CC[C@@H](C(F)F)C2)cc1**

| conformer | shape | energy above the lowest (kcal/mol) |
| --- | --- | --- |
| 1 | C5-C6-C7-C8 -62°; C9-C10-C11-F12 177° | 0.00 |
| 2 | C5-C6-C7-C8 125°; C9-C10-C11-F12 179° | 1.03 |
| 3 | C5-C6-C7-C8 -136°; C9-C10-C11-F12 -180° | 1.39 |